# Bond lengths and angles (computed, isolated molecules, atoms numbered as in the SMILES, hydrogens last)

## CC(=O)CC(=O)/C=C\[C@H](O)CN

| bond | length (Å) |
| --- | --- |
| C1-C2 | 1.504 |
| C2=O3 | 1.210 |
| C2-C4 | 1.522 |
| C4-C5 | 1.522 |
| C5=O6 | 1.218 |
| C5-C7 | 1.476 |
| C7=C8 | 1.342 |
| C8-C9 | 1.492 |
| C9-O10 | 1.415 |
| C9-C11 | 1.528 |
| C11-N12 | 1.463 |

| angle | value (degrees) |
| --- | --- |
| C1-C2-O3 | 122.9 |
| C1-C2-C4 | 116.0 |
| O3-C2-C4 | 121.1 |
| C2-C4-C5 | 109.5 |
| C4-C5-O6 | 120.8 |
| C4-C5-C7 | 115.5 |
| O6-C5-C7 | 123.8 |
| C5-C7-C8 | 124.5 |
| C7-C8-C9 | 127.5 |
| C8-C9-O10 | 107.5 |
| C8-C9-C11 | 111.1 |
| O10-C9-C11 | 109.5 |
| C9-C11-N12 | 107.6 |

## CC(=O)CC(=O)/C=C/[C@H](O)F

| bond | length (Å) |
| --- | --- |
| C1-C2 | 1.502 |
| C2=O3 | 1.210 |
| C2-C4 | 1.524 |
| C4-C5 | 1.522 |
| C5=O6 | 1.215 |
| C5-C7 | 1.478 |
| C7=C8 | 1.335 |
| C8-C9 | 1.493 |
| C9-O10 | 1.375 |
| C9-F11 | 1.389 |

| angle | value (degrees) |
| --- | --- |
| C1-C2-O3 | 122.9 |
| C1-C2-C4 | 116.0 |
| O3-C2-C4 | 121.0 |
| C2-C4-C5 | 109.6 |
| C4-C5-O6 | 120.3 |
| C4-C5-C7 | 119.4 |
| O6-C5-C7 | 120.3 |
| C5-C7-C8 | 123.7 |
| C7-C8-C9 | 123.2 |
| C8-C9-O10 | 110.5 |
| C8-C9-F11 | 107.9 |
| O10-C9-F11 | 109.9 |